# Reaction thermochemistry (calculated, isolated molecules, 298.15 K, ±3 kJ/mol)

reaction: ΔH (kJ/mol) | ΔG (kJ/mol)
CC(C)(C)CC(C)(C)CN + methane (C) → neopentane (CC(C)(C)C) + CC(C)(C)CN: -19 | -25
CC(C)(C)CC(C)(C)CN + chlorine (ClCl) → CC(C)(C)CC(C)(CN)CCl + hydrogen chloride (Cl): -122 | -118
CC(C)(C)CC(C)(C)CN + chlorine (ClCl) → CC(C)(C)CC(C)(C)C(N)Cl + hydrogen chloride (Cl): -148 | -143
CC(C)(C)CC(C)(C)CN + methane (C) → ethane (CC) + CC(CN)CC(C)(C)C: 6 | -2
CC(C)(C)CC(C)(C)CO + methane (C) → CC(C)CC(C)(C)C + ethanol (CCO): 8 | -6
CC(C)(C)CC(C)(C)CO + methane (C) → CC(C)(C)CC(C)(C)C + methanol (CO): 25 | 16
CC(C)(C)CC(C)(C)CO + chlorine (ClCl) → CC(C)(C)C(Cl)C(C)(C)CO + hydrogen chloride (Cl): -122 | -118
CC(C)(C)CC(C)(C)CO + chlorine (ClCl) → CC(C)(C)CC(C)(CO)CCl + hydrogen chloride (Cl): -121 | -121
CC(C)(C)CC(C)(C)CO → CC(C)(C)CC(C)(C)C=O + hydrogen ([H][H]): 61 | 23
CC(C)(C)CC(C)(C)Cl + methane (C) → ethane (CC) + CC(C)CC(C)(C)Cl: 7 | 0
CC(C)(C)CC(C)(C)Cl + chlorine (ClCl) → CC(C)(Cl)CC(C)(C)CCl + hydrogen chloride (Cl): -123 | -120
CC(C)(C)CC(C)(C)Cl + methane (C) → ethane (CC) + CC(Cl)CC(C)(C)C: 13 | 5
CC(C)(C)CC(C)(C)Cl + water (O) → CC(C)(C)CC(C)(C)O + hydrogen chloride (Cl): 18 | 19
CC(C)(C)CC(C)(C)Cl → CC(C)=CC(C)(C)C + hydrogen chloride (Cl): 63 | 12
CC(C)(C)CC(C)(C)Cl → C=C(C)CC(C)(C)C + hydrogen chloride (Cl): 58 | 10
CC(C)(C)CC(C)(C)Cl + chlorine (ClCl) → CC(C)(C)C(Cl)C(C)(C)Cl + hydrogen chloride (Cl): -113 | -109
CC(C)(C)CC(C)(C)F + chlorine (ClCl) → CC(C)(C)C(Cl)C(C)(C)F + hydrogen chloride (Cl): -118 | -114
CC(C)(C)CC(C)(C)F + chlorine (ClCl) → CC(C)(F)CC(C)(C)CCl + hydrogen chloride (Cl): -124 | -121
CC(C)(C)CC(C)(C)F + methane (C) → neopentane (CC(C)(C)C) + CC(C)(C)F: -12 | -14